Isomers (computed, gas phase, 298.15 K):

**C7H10O (±0.18 kcal/mol)**

isomer: ΔH relative to the lowest isomer listed (kcal/mol)
C#C[C@@H]1C[C@H]1OCC: 0.0
C#C[C@@H]1C[C@@H]1OCC: 0.7

**C8H11N3O2S (±0.2 kcal/mol)**

O=C(C[C@@H]1CC[C@H](O)C1)c1nnsn1: 0.0
O=C(C[C@@H]1CC[C@@H](O)C1)c1nnsn1: 0.4

**C11H19N (±0.2 kcal/mol)**

C1C[C@@H]2CC[C@@H]3CNC[C@@H]3[C@H]2C1: 0.0
C1C[C@@H]2CC[C@@H]3CNC[C@H]3[C@@H]2C1: 0.6
C1C[C@@H]2CC[C@@H]3CNC[C@@H]3[C@@H]2C1: 2.8
C1C[C@@H]2CC[C@@H]3CNC[C@H]3[C@H]2C1: 10.0

**C9H10N2O2S (±0.2 kcal/mol)**

CC(=O)NCC(=O)/N=C/c1cccs1: 0.0
CC(=O)NCC(=O)/N=C\c1cccs1: 2.7

**C14H14ClNO4 (±0.3 kcal/mol)**

CO[C@@H]1CC[C@@H](O)[C@H]1C#Cc1cc([N+](=O)[O-])ccc1Cl: 0.0
CO[C@@H]1CC[C@H](O)[C@H]1C#Cc1cc([N+](=O)[O-])ccc1Cl: 0.5
CO[C@@H]1CC[C@H](O)[C@@H]1C#Cc1cc([N+](=O)[O-])ccc1Cl: 1.9
CO[C@@H]1CC[C@@H](O)[C@@H]1C#Cc1cc([N+](=O)[O-])ccc1Cl: 2.6

**C6H7F3OS (±0.2 kcal/mol)**

C=CCS/C=C\OC(F)(F)F: 0.0
C=CCS/C=C/OC(F)(F)F: 0.5

**C7H14F2N2O2S (±0.2 kcal/mol)**

CCO[C@@H]1[C@H](O)[C@H](NC)SN1C(F)F: 0.0
CCO[C@@H]1[C@H](O)[C@@H](NC)SN1C(F)F: 1.6
CCO[C@@H]1[C@@H](O)[C@H](NC)SN1C(F)F: 1.7
CCO[C@@H]1[C@@H](O)[C@@H](NC)SN1C(F)F: 2.4

**C9H8F2N2O2 (±0.7 kcal/mol)**

N=C(CC(F)F)c1ccc([N+](=O)[O-])cc1: 0.0
O=[N+]([O-])c1ccc([C@@H]2N[C@H]2C(F)F)cc1: 17.5
O=[N+]([O-])c1ccc(N2C[C@@H]2C(F)F)cc1: 22.2